Calculated geometry (isolated molecules, Å, at the energy minimum)

NC(=O)[C@H]1C[C@@H](Cl)OC1=O, C5H6ClNO3:

Rotational constants (GHz): 1.517, 1.084, 0.818

16
NC(=O)[C@H]1C[C@@H](Cl)OC1=O C5H6ClNO3
C -0.3400 -0.3068 0.5353
O -1.9433 -0.2008 -1.2459
Cl 1.6288 0.0593 -2.1716
C 0.4068 -1.4029 -0.2045
C 1.7197 -0.7221 -0.5693
C 0.7552 0.6497 0.9671
H -0.1377 -1.7517 -1.0757
H 2.5892 -1.3662 -0.5879
N -1.8153 1.5823 0.1482
H -1.2950 2.0466 0.8729
O 1.9374 0.2744 0.4112
C -1.4369 0.3688 -0.3032
O 0.6636 1.5976 1.6905
H -2.5215 2.0774 -0.3643
H -0.8303 -0.6651 1.4401
H 0.6191 -2.2407 0.4573

C=C[C@H]1CCC=C[C@H]1C(F)(F)F, C9H11F3:

Rotational constants (GHz): 1.316, 0.830, 0.628

23
C=C[C@H]1CCC=C[C@H]1C(F)(F)F C9H11F3
F 1.4453 -2.7936 1.3377
H 0.5077 -0.5993 1.9731
C 0.3735 -0.7484 0.8969
C 1.4717 -1.7215 0.5280
H 2.4133 1.7042 -1.4391
C -2.0398 -0.6446 0.2817
C -0.7115 1.4532 0.6055
H -0.0852 -0.0275 -1.8149
H -1.0756 -2.4314 0.8013
H -2.8625 1.3001 0.5524
H 1.4108 1.1104 0.6149
H -0.5939 2.4707 0.2336
C 1.6409 1.1445 -1.9509
C 0.6631 0.5431 -1.2764
F 1.3719 -2.1829 -0.7217
H -2.1077 1.0507 -0.9986
C -0.9797 -1.3636 0.6527
H -2.9830 -1.1505 0.1158
H 1.7008 1.0851 -3.0279
C 0.5199 0.6232 0.2160
H -0.7636 1.5066 1.6957
C -1.9999 0.8385 0.0690
F 2.6833 -1.1670 0.6550